Torsional energies of C[SiH2]S(C)(=O)=O, computed (gas phase, the rest relaxed at each angle, atoms numbered as in the SMILES, hydrogens last, machine-learned potential, ±0.1 kcal/mol)

C1-Si2-S3-C4 angle (degrees),torsional energy (kcal/mol)
0,3.2
30,2.0
60,0.8
90,1.2
120,1.8
150,0.8
180,0.0
210,0.8
240,1.8
270,1.2
300,0.8
330,2.0